Computed tautomeric equilibria (isolated molecules, 298.15 K, machine-learned potential, ±1.4 kJ/mol):

| tautomer A | tautomer B | ΔH (A to B) (kJ/mol) | ΔG (A to B) (kJ/mol) |
| --- | --- | --- | --- |
| CC(=O)N(C)C | C=C(O)N(C)C | 98.8 | 104.0 |
| CC(=O)NC(=O)CCl | C=C(O)N=C(O)CCl | 130.2 | 132.0 |
| CC(=O)NC(=O)CCl | C=C(O)NC(O)=CCl | 175.6 | 176.7 |
| CC(=O)NC(=O)CCl | CC(=O)NC(O)=CCl | 60.6 | 60.8 |
| CC(=O)NC(=O)CCl | CC(O)=NC(=O)CCl | 37.4 | 38.1 |
| CC(=O)NC(C)=O | C=C(O)NC(C)=O | 71.9 | 74.1 |
| CC(=O)NC(C)=O | C=C(O)NC(=C)O | 185.1 | 188.8 |
| CC(=O)NC(C)=O | C=C(O)N=C(C)O | 124.9 | 128.4 |
| CC(=O)NC(C)=O | CC(=O)N=C(C)O | 32.0 | 34.0 |
| CC(=O)O (acetic acid) | C=C(O)O | 110.7 | 111.8 |